## Bonds broken and formed (computed, isolated molecules, 298.15 K, bond dissociation enthalpies in kJ/mol, machine-learned potential, ±1.8 kJ/mol)

CCCC(=O)CCl + [H][H] → CC(=O)CCl + CC; broken C-C in CCCC(=O)CCl 347, H-H in [H][H] 435; formed C-H in CC(=O)CCl 401, C-H in CC 423; ΔH 782 - 824 = -42 kJ/mol